Calculated conformers (gas phase, atoms numbered as in the SMILES, hydrogens last, ±0.1 kcal/mol):

CCO[C@H]1CCNC[C@@H]1Cl:

{"conformer": "1", "shape": "C1-C2-O3-C4 -180°; C2-O3-C4-C5 153°; O3 on C4 axial; Cl10 on C9 axial", "energy_above_the_lowest_kcal_per_mol": 0.00}
{"conformer": "2", "shape": "C1-C2-O3-C4 180°; C2-O3-C4-C5 83°; O3 on C4 axial; Cl10 on C9 axial", "energy_above_the_lowest_kcal_per_mol": 0.04}
{"conformer": "3", "shape": "C1-C2-O3-C4 -82°; C2-O3-C4-C5 149°; O3 on C4 axial; Cl10 on C9 axial", "energy_above_the_lowest_kcal_per_mol": 0.82}
{"conformer": "4", "shape": "C1-C2-O3-C4 179°; C2-O3-C4-C5 152°; O3 on C4 axial; Cl10 on C9 axial", "energy_above_the_lowest_kcal_per_mol": 1.52}
{"conformer": "5", "shape": "C1-C2-O3-C4 -82°; C2-O3-C4-C5 149°; O3 on C4 axial; Cl10 on C9 axial", "energy_above_the_lowest_kcal_per_mol": 2.33}

CCO[C@H]1CCO[C@H](C=O)C[C@H]1S(=O)(=O)Nc1cnc[nH]1:

{"conformer": "1", "shape": "C1-C2-O3-C4 -78°; C2-O3-C4-C5 138°; O7-C8-C9-O10 -148°; C11-C12-S13-O14 83°; C12-S13-N16-C17 66°; hydrogen bond N21-H···O15 2.24 Å", "energy_above_the_lowest_kcal_per_mol": 0.00}
{"conformer": "2", "shape": "C1-C2-O3-C4 -177°; C2-O3-C4-C5 83°; O7-C8-C9-O10 -151°; C11-C12-S13-O14 87°; C12-S13-N16-C17 62°; hydrogen bond N16-H···O3 2.18 Å", "energy_above_the_lowest_kcal_per_mol": 0.24}
{"conformer": "3", "shape": "C1-C2-O3-C4 -178°; C2-O3-C4-C5 85°; O7-C8-C9-O10 -156°; C11-C12-S13-O14 78°; C12-S13-N16-C17 62°; hydrogen bond N16-H···O3 2.12 Å", "energy_above_the_lowest_kcal_per_mol": 0.71}
{"conformer": "4", "shape": "C1-C2-O3-C4 89°; C2-O3-C4-C5 79°; O7-C8-C9-O10 -155°; C11-C12-S13-O14 -53°; C12-S13-N16-C17 -172°; hydrogen bond N16-H···O3 2.14 Å", "energy_above_the_lowest_kcal_per_mol": 1.88}
{"conformer": "5", "shape": "C1-C2-O3-C4 178°; C2-O3-C4-C5 109°; O7-C8-C9-O10 -145°; C11-C12-S13-O14 63°; C12-S13-N16-C17 -156°; hydrogen bond N21-H···O15 2.28 Å", "energy_above_the_lowest_kcal_per_mol": 2.71}

CCO[C@H]1CCO[C@@H](C=O)C[C@H]1S(=O)(=O)Nc1cnc[nH]1:

{"conformer": "1", "shape": "C1-C2-O3-C4 173°; C2-O3-C4-C5 80°; O7-C8-C9-O10 150°; C11-C12-S13-O14 -78°; C12-S13-N16-C17 -90°; hydrogen bond N21-H···O15 2.12 Å", "energy_above_the_lowest_kcal_per_mol": 0.00}
{"conformer": "2", "shape": "C1-C2-O3-C4 179°; C2-O3-C4-C5 90°; O7-C8-C9-O10 9°; C11-C12-S13-O14 28°; C12-S13-N16-C17 59°", "energy_above_the_lowest_kcal_per_mol": 0.11}
{"conformer": "3", "shape": "C1-C2-O3-C4 -175°; C2-O3-C4-C5 88°; O7-C8-C9-O10 10°; C11-C12-S13-O14 -176°; C12-S13-N16-C17 -74°; hydrogen bond N21-H···O3 2.14 Å", "energy_above_the_lowest_kcal_per_mol": 0.80}
{"conformer": "4", "shape": "C1-C2-O3-C4 173°; C2-O3-C4-C5 70°; O7-C8-C9-O10 179°; C11-C12-S13-O14 -49°; C12-S13-N16-C17 66°; hydrogen bond N16-H···O3 2.17 Å", "energy_above_the_lowest_kcal_per_mol": 2.44}
{"conformer": "5", "shape": "C1-C2-O3-C4 178°; C2-O3-C4-C5 159°; O7-C8-C9-O10 155°; C11-C12-S13-O14 65°; C12-S13-N16-C17 -75°", "energy_above_the_lowest_kcal_per_mol": 5.47}

CCO[C@H]1CCO[C@H](NO)[C@]([P@](C)CC)(S(=O)(=O)CCl)[C@H]1CO:

{"conformer": "1", "shape": "C1-C2-O3-C4 -77°; C2-O3-C4-C5 141°; O7-C8-N9-O10 60°; C8-N9-O10-H36 -55°; C8-C11-P12-C13 151°; hydrogen bond N9-H···O17 2.01 Å", "energy_above_the_lowest_kcal_per_mol": 0.00}
{"conformer": "2", "shape": "C1-C2-O3-C4 175°; C2-O3-C4-C5 74°; O7-C8-N9-O10 90°; C8-N9-O10-H36 -120°; C8-C11-P12-C13 158°; hydrogen bond N9-H···O18 2.03 Å", "energy_above_the_lowest_kcal_per_mol": 0.37}
{"conformer": "3", "shape": "C1-C2-O3-C4 172°; C2-O3-C4-C5 72°; O7-C8-N9-O10 63°; C8-N9-O10-H36 -55°; C8-C11-P12-C13 -63°; hydrogen bond N9-H···O18 2.16 Å; hydrogen bond O23-H···O17 2.00 Å", "energy_above_the_lowest_kcal_per_mol": 1.08}
{"conformer": "4", "shape": "C1-C2-O3-C4 170°; C2-O3-C4-C5 65°; O7-C8-N9-O10 -74°; C8-N9-O10-H36 -102°; C8-C11-P12-C13 -35°; hydrogen bond O10-H···O18 1.91 Å; hydrogen bond O23-H···O3 1.93 Å", "energy_above_the_lowest_kcal_per_mol": 3.30}
{"conformer": "5", "shape": "C1-C2-O3-C4 -173°; C2-O3-C4-C5 163°; O7-C8-N9-O10 -31°; C8-N9-O10-H36 -88°; C8-C11-P12-C13 22°; hydrogen bond O10-H···O18 1.84 Å", "energy_above_the_lowest_kcal_per_mol": 4.07}

CCO[C@H]1CCO[C@H](NO)[C@]([P@@](C)CC)(S(=O)(=O)CCl)[C@@H]1CO:

{"conformer": "1", "shape": "C1-C2-O3-C4 -180°; C2-O3-C4-C5 99°; O7-C8-N9-O10 59°; C8-N9-O10-H36 -46°; C8-C11-P12-C13 -155°; hydrogen bond N9-H···O18 2.20 Å; hydrogen bond O10-H···O7 2.25 Å; hydrogen bond O23-H···O3 1.93 Å", "energy_above_the_lowest_kcal_per_mol": 0.00}
{"conformer": "2", "shape": "C1-C2-O3-C4 83°; C2-O3-C4-C5 90°; O7-C8-N9-O10 84°; C8-N9-O10-H36 -119°; C8-C11-P12-C13 -154°; hydrogen bond N9-H···O17 2.26 Å; hydrogen bond N9-H···O23 2.24 Å; hydrogen bond O23-H···O17 2.02 Å", "energy_above_the_lowest_kcal_per_mol": 0.62}
{"conformer": "3", "shape": "C1-C2-O3-C4 -73°; C2-O3-C4-C5 114°; O7-C8-N9-O10 81°; C8-N9-O10-H36 -119°; C8-C11-P12-C13 78°; hydrogen bond O23-H···O17 1.95 Å", "energy_above_the_lowest_kcal_per_mol": 1.34}
{"conformer": "4", "shape": "C1-C2-O3-C4 174°; C2-O3-C4-C5 124°; O7-C8-N9-O10 138°; C8-N9-O10-H36 92°; C8-C11-P12-C13 82°; hydrogen bond O23-H···O3 1.99 Å", "energy_above_the_lowest_kcal_per_mol": 1.36}
{"conformer": "5", "shape": "C1-C2-O3-C4 -179°; C2-O3-C4-C5 92°; O7-C8-N9-O10 105°; C8-N9-O10-H36 -117°; C8-C11-P12-C13 -11°; hydrogen bond N9-H···O17 1.95 Å; hydrogen bond O23-H···O3 1.97 Å", "energy_above_the_lowest_kcal_per_mol": 2.15}

CCO[C@H]1CCO[C@H](S)N1[C@](C)(O)C(N)=O:

{"conformer": "1", "shape": "C1-C2-O3-C4 -74°; C2-O3-C4-C5 107°; O7-C8-S9-H28 -168°; C8-N10-C11-C12 35°; N10-C11-O13-H32 -131°; hydrogen bond O13-H···O16 1.93 Å", "energy_above_the_lowest_kcal_per_mol": 0.00}
{"conformer": "2", "shape": "C1-C2-O3-C4 179°; C2-O3-C4-C5 159°; O7-C8-S9-H28 50°; C8-N10-C11-C12 -179°; N10-C11-O13-H32 -131°; O3 on C4 equatorial; S9 on C8 axial; C11 on N10 axial; hydrogen bond O13-H···O16 1.97 Å", "energy_above_the_lowest_kcal_per_mol": 0.38}
{"conformer": "3", "shape": "C1-C2-O3-C4 -77°; C2-O3-C4-C5 112°; O7-C8-S9-H28 -147°; C8-N10-C11-C12 -49°; N10-C11-O13-H32 -143°; hydrogen bond O13-H···O16 1.95 Å; hydrogen bond N15-H···O7 2.13 Å", "energy_above_the_lowest_kcal_per_mol": 2.16}
{"conformer": "4", "shape": "C1-C2-O3-C4 -175°; C2-O3-C4-C5 -44°; O7-C8-S9-H28 54°; C8-N10-C11-C12 145°; N10-C11-O13-H32 -115°; O3 on C4 equatorial; S9 on C8 axial; C11 on N10 equatorial; hydrogen bond O13-H···O16 1.87 Å; hydrogen bond N15-H···O3 1.91 Å", "energy_above_the_lowest_kcal_per_mol": 3.48}
{"conformer": "5", "shape": "C1-C2-O3-C4 169°; C2-O3-C4-C5 67°; O7-C8-S9-H28 60°; C8-N10-C11-C12 145°; N10-C11-O13-H32 -115°; O3 on C4 equatorial; S9 on C8 axial; C11 on N10 equatorial; hydrogen bond O13-H···O16 1.87 Å; hydrogen bond N15-H···O3 1.99 Å", "energy_above_the_lowest_kcal_per_mol": 4.28}